Conformers of C/C=C/CC(N)=O (computed, isolated molecules, atoms numbered as in the SMILES, hydrogens last, ±0.4 kJ/mol)

| conformer | shape | energy above the lowest (kJ/mol) |
| --- | --- | --- |
| 1 | C2-C3-C4-C5 112°; C3-C4-C5-N6 -34°; C4-C5-N6-H15 8° | 0.00 |
| 2 | C2-C3-C4-C5 120°; C3-C4-C5-N6 -95°; C4-C5-N6-H15 169° | 4.08 |